One bond to hydrogen stretched or pressed, computed positions (Å) and forces (eV/Å, ±0.009). Atoms in the order of the SMILES, hydrogens last

molecule                       bond     relaxed length (Å)  length (Å)  force on H, away from its neighbour (eV/Å)  energy above the relaxed shape (eV)
[SiH3]C/C=C/CCl                C2–H10   1.093               0.961       6.327                                       0.366
OC[C@@H]1CCN=N1                C5–H15   1.087               0.959       6.396                                       0.365
NC[C@@H](CCC(=O)O)C1CCC1       C5–H21   1.090               1.003       3.714                                       0.149
CC#CC[C@@H](C#N)c1ccc(C#N)cc1  C15–H25  1.082               1.406       -4.725                                      1.031

[SiH3]C/C=C/CCl

atom x y z Fx Fy Fz
Si1 1.690 -0.637 1.724 0.046 0.063 -0.035
C2 -0.128 -0.286 1.397 3.255 4.154 -2.925
C3 -0.436 -0.335 -0.063 0.053 0.091 -0.091
C4 -0.703 0.728 -0.824 -0.001 -0.018 0.017
C5 -0.946 0.630 -2.285 -0.003 -0.011 -0.003
Cl6 -2.618 1.151 -2.695 -0.011 0.007 -0.005
H7 1.949 -0.719 3.176 -0.008 0.000 -0.005
H8 2.062 -1.922 1.097 0.000 -0.006 0.002
H9 2.519 0.434 1.141 0.007 -0.001 0.001
H10 -0.647 -0.941 1.872 -3.409 -4.329 3.110
H11 -0.379 0.692 1.810 0.067 0.056 -0.055
H12 -0.401 -1.313 -0.535 -0.011 -0.005 0.005
H13 -0.760 1.717 -0.383 0.015 -0.008 -0.011
H14 -0.841 -0.392 -2.639 0.002 0.006 -0.004
H15 -0.292 1.282 -2.857 0.000 0.001 0.000

OC[C@@H]1CCN=N1

atom x y z Fx Fy Fz
O1 -0.095 -1.726 -0.972 -0.003 0.003 -0.026
C2 -1.215 -0.919 -0.652 -0.004 -0.006 0.017
C3 -0.825 0.261 0.225 0.018 -0.023 -0.018
C4 0.332 1.096 -0.323 -0.010 -0.061 -0.015
C5 1.496 0.654 0.558 -3.155 -4.596 -2.512
N6 0.890 -0.127 1.666 -0.082 -0.064 -0.038
N7 -0.324 -0.308 1.506 0.005 0.001 0.036
H8 0.152 -2.213 -0.183 0.003 -0.005 0.017
H9 -1.609 -0.553 -1.598 0.002 0.004 -0.012
H10 -1.992 -1.504 -0.156 -0.004 0.002 0.001
H11 -1.719 0.840 0.453 -0.015 0.007 0.007
H12 0.516 0.883 -1.372 -0.010 0.003 -0.012
H13 0.132 2.159 -0.210 0.008 0.005 0.009
H14 2.195 -0.011 0.055 -0.059 -0.089 -0.053
H15 1.997 1.372 0.949 3.307 4.819 2.599

NC[C@@H](CCC(=O)O)C1CCC1

atom x y z Fx Fy Fz
N1 2.433 -0.298 0.307 0.012 0.007 0.010
C2 1.240 0.561 0.185 -0.004 0.018 -0.001
C3 -0.017 -0.279 -0.062 0.002 -0.013 0.003
C4 -0.710 -0.668 1.248 -0.083 -0.041 -0.031
C5 0.149 -1.390 2.292 -2.790 -1.927 -0.794
C6 0.560 -2.772 1.824 -0.133 -0.047 0.009
O7 -0.101 -3.755 2.038 0.040 0.005 -0.015
O8 1.699 -2.837 1.123 0.008 0.017 0.020
C9 -1.028 0.428 -0.957 -0.012 -0.017 -0.012
C10 -0.658 0.865 -2.392 -0.010 0.004 0.013
C11 -1.575 2.093 -2.197 0.039 -0.002 -0.015
C12 -1.453 1.889 -0.671 -0.034 -0.004 0.015
H13 2.714 -0.607 -0.616 -0.002 -0.008 0.005
H14 3.213 0.234 0.674 -0.011 -0.005 -0.004
H15 1.367 1.301 -0.607 0.001 -0.007 0.008
H16 1.133 1.116 1.119 0.003 -0.001 0.001
H17 0.294 -1.192 -0.585 -0.007 0.010 0.005
H18 -1.100 0.247 1.704 0.006 -0.001 -0.002
H19 -1.573 -1.297 1.020 0.004 0.019 -0.005
H20 -0.439 -1.528 3.197 -0.053 -0.042 -0.021
H21 0.958 -0.844 2.522 3.001 2.026 0.827
H22 2.047 -1.926 0.972 0.010 -0.005 -0.012
H23 -1.928 -0.190 -1.010 0.010 0.006 0.001
H24 -0.885 0.174 -3.201 0.000 0.004 0.001
H25 0.388 1.165 -2.469 0.001 0.003 -0.004
H26 -2.586 1.887 -2.543 -0.024 -0.004 -0.004
H27 -1.246 3.043 -2.610 0.000 0.003 0.001
H28 -2.337 2.055 -0.059 0.015 -0.006 -0.006
H29 -0.627 2.473 -0.265 0.013 0.009 0.006

CC#CC[C@@H](C#N)c1ccc(C#N)cc1

atom x y z Fx Fy Fz
C1 1.232 0.858 -3.503 -0.015 0.026 -0.012
C2 1.637 0.527 -2.141 -0.021 0.005 -0.050
C3 1.973 0.252 -1.017 0.020 -0.001 0.075
C4 2.329 -0.040 0.368 0.001 -0.013 -0.032
C5 1.323 0.570 1.374 0.042 0.048 0.026
C6 1.338 2.033 1.277 -0.004 -0.025 -0.019
N7 1.352 3.185 1.187 0.000 0.029 0.000
C8 -0.067 0.007 1.177 0.323 -0.129 0.228
C9 -1.013 0.652 0.386 -0.076 -0.072 -0.002
C10 -2.256 0.074 0.170 -0.001 0.021 -0.006
C11 -2.559 -1.157 0.750 0.042 0.050 -0.017
C12 -3.843 -1.759 0.526 0.074 0.020 0.027
N13 -4.876 -2.246 0.342 -0.052 -0.023 -0.008
C14 -1.618 -1.808 1.550 0.213 -0.213 0.210
C15 -0.379 -1.222 1.758 2.663 -1.875 2.301
H16 0.252 0.439 -3.724 0.003 -0.001 0.000
H17 1.943 0.461 -4.223 0.011 -0.010 -0.003
H18 1.181 1.938 -3.635 0.002 -0.014 0.004
H19 3.325 0.343 0.590 -0.002 0.008 0.004
H20 2.345 -1.118 0.531 -0.009 -0.004 0.010
H21 1.665 0.314 2.378 -0.032 -0.018 -0.022
H22 -0.779 1.609 -0.061 0.019 -0.015 0.021
H23 -2.993 0.573 -0.443 -0.007 0.003 -0.004
H24 -1.861 -2.757 2.002 -0.018 -0.002 -0.007
H25 0.569 -1.875 2.566 -3.174 2.204 -2.719